## Bond dissociation enthalpy by substituent, calculated (gas phase, 298.15 K, machine-learned potential, ±0.019 eV)

substituent	molecule	product	bond dissociation enthalpy (eV)
mercapto	CCC(=O)OCS	CCC([O])=O + [CH2]S	3.611
carboxy	CCC(=O)OCC(=O)O	CCC([O])=O + [CH2]C(=O)O	3.599
vinyl	C=CCOC(=O)CC	[CH2]C=C + CCC([O])=O	3.199
methyl	CCOC(=O)CC	[CH2]C + CCC([O])=O	3.879
cyclopropyl	CCC(=O)OCC1CC1	CCC([O])=O + [CH2]C1CC1	3.770